Reaction enthalpies from bond strengths, calculated (gas phase, 298.15 K, bond dissociation enthalpies in kcal/mol, ±0.5 kcal/mol)

CC(C=O)c1ccncc1 + O → O=CO + CCc1ccncc1: ΔH -8.2 kcal/mol
  broken: C-C in CC(C=O)c1ccncc1 70.5, O-H in O 118.6
  formed: C-O in O=CO 109.2, C-H in CCc1ccncc1 88.1